# Electron affinities of radicals (calculated, isolated molecules, 298.15 K, ±0.4 kcal/mol)

radical: anion, electron affinity (kcal/mol)
- C=CCC=NC[NH]: C=CCC=NC[NH-], 23.7
- C=CCC=NC[O]: C=CCC=NC[O-], 53.2